# Conformers, computed (isolated molecules, atoms numbered as in the SMILES, hydrogens last, from a machine-learned potential, ±0.1 kcal/mol)

## C=CC/C=C/CC=O

{"conformer": "1", "shape": "C1-C2-C3-C4 -118°; C2-C3-C4-C5 -118°; C4-C5-C6-C7 -109°; C5-C6-C7-O8 -115°", "relative_energy_kcal_per_mol": 0.00}
{"conformer": "2", "shape": "C1-C2-C3-C4 -117°; C2-C3-C4-C5 -116°; C4-C5-C6-C7 -127°; C5-C6-C7-O8 -3°", "relative_energy_kcal_per_mol": 0.02}
{"conformer": "3", "shape": "C1-C2-C3-C4 -118°; C2-C3-C4-C5 -116°; C4-C5-C6-C7 110°; C5-C6-C7-O8 116°", "relative_energy_kcal_per_mol": 0.04}
{"conformer": "4", "shape": "C1-C2-C3-C4 10°; C2-C3-C4-C5 -118°; C4-C5-C6-C7 -110°; C5-C6-C7-O8 -117°", "relative_energy_kcal_per_mol": 0.17}
{"conformer": "5", "shape": "C1-C2-C3-C4 116°; C2-C3-C4-C5 -12°; C4-C5-C6-C7 -109°; C5-C6-C7-O8 -115°", "relative_energy_kcal_per_mol": 0.23}

## C=CC/C=C\CC=O

{"conformer": "1", "shape": "C1-C2-C3-C4 -9°; C2-C3-C4-C5 82°; C4-C5-C6-C7 -121°; C5-C6-C7-O8 0°", "relative_energy_kcal_per_mol": 0.00}
{"conformer": "2", "shape": "C1-C2-C3-C4 7°; C2-C3-C4-C5 -101°; C4-C5-C6-C7 104°; C5-C6-C7-O8 115°", "relative_energy_kcal_per_mol": 0.09}
{"conformer": "3", "shape": "C1-C2-C3-C4 118°; C2-C3-C4-C5 -116°; C4-C5-C6-C7 75°; C5-C6-C7-O8 -120°", "relative_energy_kcal_per_mol": 0.19}
{"conformer": "4", "shape": "C1-C2-C3-C4 9°; C2-C3-C4-C5 -102°; C4-C5-C6-C7 -84°; C5-C6-C7-O8 119°", "relative_energy_kcal_per_mol": 0.28}

## CC#C[C@H](C=O)/C=C/B(O)O

{"conformer": "1", "shape": "C3-C4-C5-O6 127°; C3-C4-C7-C8 -133°; C7-C8-B9-O10 178°; C8-B9-O10-H19 0°; C8-B9-O11-H20 180°", "relative_energy_kcal_per_mol": 0.00}
{"conformer": "2", "shape": "C3-C4-C5-O6 129°; C3-C4-C7-C8 -134°; C7-C8-B9-O10 -1°; C8-B9-O10-H19 180°; C8-B9-O11-H20 -1°", "relative_energy_kcal_per_mol": 0.00}
{"conformer": "3", "shape": "C3-C4-C5-O6 125°; C3-C4-C7-C8 -131°; C7-C8-B9-O10 -179°; C8-B9-O10-H19 -180°; C8-B9-O11-H20 -180°", "relative_energy_kcal_per_mol": 2.44}
{"conformer": "4", "shape": "C3-C4-C5-O6 128°; C3-C4-C7-C8 -134°; C7-C8-B9-O10 160°; C8-B9-O10-H19 -2°; C8-B9-O11-H20 -5°", "relative_energy_kcal_per_mol": 2.76}
{"conformer": "5", "shape": "C3-C4-C5-O6 126°; C3-C4-C7-C8 -133°; C7-C8-B9-O10 9°; C8-B9-O10-H19 3°; C8-B9-O11-H20 0°", "relative_energy_kcal_per_mol": 2.95}

## CC#C[C@H](C=O)/C=C\B(O)O

{"conformer": "1", "shape": "C3-C4-C5-O6 151°; C3-C4-C7-C8 -150°; C7-C8-B9-O10 -34°; C8-B9-O10-H19 -7°; C8-B9-O11-H20 179°; hydrogen bond O10-H···O6 1.86 Å", "relative_energy_kcal_per_mol": 0.00}
{"conformer": "2", "shape": "C3-C4-C5-O6 -148°; C3-C4-C7-C8 -165°; C7-C8-B9-O10 -158°; C8-B9-O10-H19 4°; C8-B9-O11-H20 -178°", "relative_energy_kcal_per_mol": 3.58}
{"conformer": "3", "shape": "C3-C4-C5-O6 -130°; C3-C4-C7-C8 -118°; C7-C8-B9-O10 -3°; C8-B9-O10-H19 180°; C8-B9-O11-H20 -180°", "relative_energy_kcal_per_mol": 6.21}
{"conformer": "4", "shape": "C3-C4-C5-O6 125°; C3-C4-C7-C8 -132°; C7-C8-B9-O10 -172°; C8-B9-O10-H19 180°; C8-B9-O11-H20 -179°", "relative_energy_kcal_per_mol": 6.43}
{"conformer": "5", "shape": "C3-C4-C5-O6 68°; C3-C4-C7-C8 -173°; C7-C8-B9-O10 -1°; C8-B9-O10-H19 -178°; C8-B9-O11-H20 180°", "relative_energy_kcal_per_mol": 7.70}

## CC#C[C@H](C=O)/C=C/C

{"conformer": "1", "shape": "C3-C4-C5-O6 -141°; C3-C4-C7-C8 -6°", "relative_energy_kcal_per_mol": 0.00}
{"conformer": "2", "shape": "C3-C4-C5-O6 125°; C3-C4-C7-C8 -131°", "relative_energy_kcal_per_mol": 0.22}
{"conformer": "3", "shape": "C3-C4-C5-O6 -129°; C3-C4-C7-C8 -117°", "relative_energy_kcal_per_mol": 0.54}
{"conformer": "4", "shape": "C3-C4-C5-O6 -6°; C3-C4-C7-C8 -129°", "relative_energy_kcal_per_mol": 0.91}
{"conformer": "5", "shape": "C3-C4-C5-O6 -7°; C3-C4-C7-C8 103°", "relative_energy_kcal_per_mol": 2.16}

## CC#C[C@H](C=O)/C=C\C

{"conformer": "1", "shape": "C3-C4-C5-O6 129°; C3-C4-C7-C8 -161°", "relative_energy_kcal_per_mol": 0.00}
{"conformer": "2", "shape": "C3-C4-C5-O6 -132°; C3-C4-C7-C8 -108°", "relative_energy_kcal_per_mol": 1.04}
{"conformer": "3", "shape": "C3-C4-C5-O6 -5°; C3-C4-C7-C8 62°", "relative_energy_kcal_per_mol": 1.88}